# Computed heats of reaction (isolated molecules, 298.15 K, machine-learned potential, ±0.7 kcal/mol)

| reaction | heat of reaction (kcal/mol) |
| --- | --- |
| COc1oc(C(C)=O)cc1CO + [H][H] -> COc1oc(C(C)O)cc1CO | -10.4 |
| COc1oc(C(C)=O)cc1CO + C#N -> COc1oc(C(C)(O)C#N)cc1CO | -5.8 |